Enthalpies of isomers of C4H5ClF2 (calculated, isolated molecules, 298.15 K, machine-learned potential, ±0.17 kcal/mol)

isomer: enthalpy above the lowest of these (kcal/mol)
C/C(=C\Cl)C(F)F: 0.0
C/C(=C/Cl)C(F)F: 1.2